Distorted molecules: computed positions (Å), displacements from the relaxed shape (Å), forces (eV/Å, ±0.009) and work on the way back, half of force times distance (eV); atoms in the order of the SMILES, hydrogens last

CC(=O)/C(C)=N\O:

| atom | x (Å) | y (Å) | z (Å) | dx (Å) | dy (Å) | dz (Å) | Fx (eV/Å) | Fy (eV/Å) | Fz (eV/Å) | work (eV) |
| --- | --- | --- | --- | --- | --- | --- | --- | --- | --- | --- |
| C1 | 0.399 | -0.541 | 1.599 | -0.120 | 0.080 | -0.102 | 11.042 | -16.320 | 11.846 | 1.919 |
| C2 | -0.010 | 0.373 | 0.961 | 0.199 | -0.017 | 0.096 | -11.899 | 11.122 | -13.279 | 1.916 |
| O3 | -0.773 | 1.248 | 1.267 | -0.027 | -0.124 | -0.057 | 0.483 | 2.319 | 1.159 | 0.183 |
| C4 | -0.317 | 0.041 | -0.675 | -0.126 | -0.171 | -0.037 | 8.423 | 9.352 | 1.125 | 1.351 |
| C5 | 0.578 | 1.288 | -1.537 | 0.090 | 0.018 | -0.094 | -0.211 | 3.506 | 12.911 | 0.585 |
| N6 | -0.692 | -0.849 | -1.396 | 0.072 | -0.103 | -0.141 | -1.817 | -2.153 | -1.425 | -0.146 |
| O7 | -1.257 | -1.640 | -0.414 | 0.139 | -0.007 | -0.052 | -4.640 | -6.694 | -1.752 | 0.253 |
| H8 | -0.005 | -1.619 | 1.322 | -0.166 | 0.002 | -0.149 | 0.895 | 2.415 | 0.382 | 0.100 |
| H9 | 1.598 | -0.577 | 1.413 | 0.017 | 0.006 | -0.036 | -2.230 | -0.483 | 0.057 | 0.021 |
| H10 | 0.424 | -0.412 | 2.729 | 0.040 | -0.022 | -0.024 | -0.537 | -0.039 | -1.236 | -0.005 |
| H11 | 0.374 | 1.048 | -2.376 | 0.003 | -0.014 | 0.126 | -2.276 | -2.326 | -11.004 | 0.680 |
| H12 | 0.062 | 2.376 | -1.177 | 0.008 | 0.137 | 0.027 | 1.453 | -3.086 | -1.170 | 0.221 |
| H13 | 1.682 | 1.338 | -1.331 | 0.132 | 0.025 | -0.132 | -1.236 | -0.368 | 0.062 | 0.090 |
| H14 | -1.884 | -2.361 | -0.971 | -0.081 | -0.098 | -0.012 | 2.551 | 2.756 | 2.324 | 0.252 |

Sum of the work: 7.424 eV. Energy above the relaxed shape: 7.023 eV

O=C(/C=C(/O)C(=O)O)CC(F)(F)F:

| atom | x (Å) | y (Å) | z (Å) | dx (Å) | dy (Å) | dz (Å) | Fx (eV/Å) | Fy (eV/Å) | Fz (eV/Å) | work (eV) |
| --- | --- | --- | --- | --- | --- | --- | --- | --- | --- | --- |
| O1 | 0.936 | -0.592 | -1.346 | -0.009 | 0.031 | -0.003 | 1.043 | -1.266 | -0.879 | 0.023 |
| C2 | 0.234 | 0.192 | -0.765 | -0.017 | -0.010 | -0.014 | -0.579 | 1.011 | 1.874 | 0.013 |
| C3 | 0.166 | 0.338 | 0.714 | 0.006 | -0.022 | 0.030 | -2.069 | 2.445 | -3.855 | 0.091 |
| C4 | 0.755 | -0.341 | 1.640 | -0.021 | 0.024 | -0.013 | 2.140 | -2.495 | 2.749 | 0.070 |
| O5 | 0.541 | -0.040 | 2.921 | -0.003 | 0.013 | 0.003 | -0.085 | 0.166 | -0.154 | -0.001 |
| C6 | 1.728 | -1.546 | 1.532 | -0.012 | 0.000 | -0.037 | 0.519 | -1.126 | 3.910 | 0.075 |
| O7 | 2.088 | -2.007 | 2.664 | -0.027 | -0.015 | 0.032 | -0.916 | 1.313 | -3.407 | 0.052 |
| O8 | 2.096 | -2.055 | 0.401 | -0.019 | -0.037 | -0.015 | -0.677 | 1.184 | -0.673 | 0.010 |
| C9 | -0.609 | 1.153 | -1.576 | -0.024 | 0.003 | 0.014 | 0.651 | -1.029 | -1.951 | 0.023 |
| C10 | -2.053 | 0.775 | -1.605 | -0.009 | 0.018 | 0.013 | -0.610 | -0.562 | -1.196 | 0.010 |
| F11 | -2.237 | -0.498 | -2.063 | -0.032 | 0.003 | -0.031 | 0.206 | 1.011 | 0.591 | 0.011 |
| F12 | -2.762 | 1.572 | -2.450 | -0.037 | 0.023 | -0.002 | 0.536 | -0.449 | 0.910 | 0.016 |
| F13 | -2.564 | 0.859 | -0.386 | 0.050 | 0.002 | 0.026 | -0.560 | -0.028 | 0.023 | 0.014 |
| H14 | -0.482 | 1.166 | 0.983 | 0.009 | 0.021 | -0.059 | 0.106 | -0.240 | 0.410 | 0.014 |
| H15 | 1.061 | -0.680 | 3.446 | -0.013 | 0.016 | 0.012 | 0.098 | -0.117 | -0.220 | 0.003 |
| H16 | 1.672 | -1.464 | -0.339 | -0.022 | 0.050 | 0.001 | 0.552 | -0.909 | 0.326 | 0.029 |
| H17 | -0.515 | 2.143 | -1.238 | 0.014 | -0.024 | -0.032 | -0.016 | 1.258 | 0.701 | 0.026 |
| H18 | -0.227 | 1.140 | -2.626 | -0.011 | 0.022 | -0.015 | -0.340 | -0.168 | 0.840 | 0.006 |

Sum of the work: 0.486 eV. Energy above the relaxed shape: 0.485 eV

N#CC[C@@H]1CC[C@H]1CO:

| atom | x (Å) | y (Å) | z (Å) | dx (Å) | dy (Å) | dz (Å) | Fx (eV/Å) | Fy (eV/Å) | Fz (eV/Å) | work (eV) |
| --- | --- | --- | --- | --- | --- | --- | --- | --- | --- | --- |
| N1 | -1.730 | -2.184 | 1.858 | 0.024 | 0.051 | 0.015 | -1.047 | 2.546 | -3.196 | -0.028 |
| C2 | -1.951 | -1.412 | 0.966 | -0.087 | 0.013 | -0.057 | 1.587 | -4.291 | 4.912 | 0.237 |
| C3 | -1.940 | -0.367 | 0.032 | -0.048 | -0.003 | 0.013 | 2.503 | 1.266 | 0.723 | 0.057 |
| C4 | -0.676 | 0.486 | 0.154 | -0.051 | 0.010 | 0.055 | 2.336 | -0.592 | -5.321 | 0.209 |
| C5 | -0.387 | 1.715 | -0.957 | 0.049 | 0.103 | -0.033 | -0.270 | -4.679 | 0.620 | 0.258 |
| C6 | 1.153 | 1.310 | -1.001 | 0.081 | 0.023 | -0.084 | -3.198 | 0.158 | 3.069 | 0.257 |
| C7 | 0.704 | -0.136 | -0.435 | -0.019 | -0.018 | -0.057 | 0.468 | 1.082 | 1.525 | 0.058 |
| C8 | 1.704 | -0.831 | 0.573 | 0.034 | -0.075 | -0.040 | -1.689 | 0.763 | 0.921 | 0.076 |
| O9 | 1.295 | -2.231 | 0.895 | -0.057 | -0.133 | -0.030 | 5.864 | 1.882 | -4.259 | 0.228 |
| H10 | -2.684 | 0.264 | 0.301 | 0.093 | 0.013 | 0.112 | -2.817 | 1.893 | 0.375 | 0.098 |
| H11 | -2.069 | -0.733 | -0.912 | -0.082 | 0.085 | 0.056 | -0.382 | -0.764 | -2.617 | 0.090 |
| H12 | -0.551 | 0.922 | 1.056 | -0.044 | 0.057 | -0.057 | 0.359 | 0.927 | 3.169 | 0.072 |
| H13 | -0.736 | 2.592 | -0.543 | 0.019 | -0.020 | 0.095 | -0.406 | 2.262 | 0.237 | 0.015 |
| H14 | -0.923 | 1.359 | -1.846 | -0.034 | 0.009 | 0.035 | 0.197 | 0.679 | -0.042 | 0.001 |
| H15 | 1.524 | 1.886 | -0.061 | -0.071 | 0.014 | 0.099 | 0.482 | -0.819 | -2.173 | 0.130 |
| H16 | 1.493 | 1.476 | -2.011 | -0.123 | 0.126 | -0.155 | 1.134 | -0.117 | 0.276 | 0.099 |
| H17 | 0.435 | -0.813 | -1.217 | -0.116 | -0.005 | -0.009 | -0.004 | -0.448 | -0.677 | -0.004 |
| H18 | 1.646 | -0.165 | 1.530 | -0.075 | -0.027 | 0.012 | 0.355 | -1.293 | -1.402 | 0.004 |
| H19 | 2.739 | -0.739 | 0.161 | 0.069 | 0.045 | -0.020 | -0.842 | -0.821 | 0.448 | 0.052 |
| H20 | 0.591 | -2.210 | 1.420 | 0.071 | -0.080 | 0.014 | -4.630 | 0.368 | 3.414 | 0.155 |

Sum of the work: 2.063 eV. Energy above the relaxed shape: 2.125 eV

C=C[C@@H](CF)N/C=C\C1CCC1:

| atom | x (Å) | y (Å) | z (Å) | dx (Å) | dy (Å) | dz (Å) | Fx (eV/Å) | Fy (eV/Å) | Fz (eV/Å) | work (eV) |
| --- | --- | --- | --- | --- | --- | --- | --- | --- | --- | --- |
| C1 | 0.391 | -1.260 | -4.085 | 0.000 | 0.000 | 0.000 | -0.007 | 0.013 | 0.013 | 0.000 |
| C2 | 0.979 | -0.376 | -3.282 | 0.000 | 0.000 | 0.000 | -0.005 | -0.025 | -0.030 | 0.000 |
| C3 | 0.284 | 0.584 | -2.359 | 0.000 | 0.000 | 0.000 | 0.006 | -0.028 | 0.017 | 0.000 |
| C4 | -1.231 | 0.502 | -2.386 | 0.000 | 0.000 | 0.000 | 0.001 | -0.014 | -0.023 | 0.000 |
| F5 | -1.646 | -0.725 | -1.882 | 0.000 | 0.000 | 0.000 | 0.001 | 0.011 | -0.004 | 0.000 |
| N6 | 0.817 | 0.412 | -1.013 | 0.000 | 0.000 | 0.000 | -0.002 | 0.012 | -0.003 | 0.000 |
| C7 | 0.556 | 1.437 | -0.102 | 0.000 | 0.000 | 0.000 | 0.004 | 0.007 | 0.023 | 0.000 |
| C8 | 0.206 | 1.291 | 1.184 | 0.000 | 0.000 | 0.000 | -0.006 | 0.016 | -0.080 | 0.000 |
| C9 | -0.061 | 0.001 | 1.872 | 0.000 | 0.000 | 0.000 | 0.081 | 0.536 | -0.660 | 0.000 |
| C10 | 0.965 | -0.550 | 2.900 | 0.000 | 0.000 | 0.000 | 0.538 | 0.030 | -0.995 | 0.000 |
| C11 | -0.229 | -1.062 | 3.638 | -0.007 | -0.008 | -0.108 | 0.369 | 0.327 | 5.509 | 0.300 |
| C12 | -1.111 | -0.031 | 3.010 | 0.000 | 0.000 | 0.000 | -0.512 | 0.316 | -0.963 | 0.000 |
| H13 | 0.982 | -1.906 | -4.718 | 0.000 | 0.000 | 0.000 | 0.005 | 0.004 | 0.005 | 0.000 |
| H14 | -0.682 | -1.377 | -4.129 | 0.000 | 0.000 | 0.000 | 0.013 | 0.001 | 0.003 | 0.000 |
| H15 | 2.061 | -0.316 | -3.247 | 0.000 | 0.000 | 0.000 | -0.006 | 0.005 | -0.001 | 0.000 |
| H16 | 0.543 | 1.603 | -2.670 | 0.000 | 0.000 | 0.000 | -0.001 | 0.015 | -0.003 | 0.000 |
| H17 | -1.658 | 1.274 | -1.748 | 0.000 | 0.000 | 0.000 | -0.007 | 0.011 | 0.013 | 0.000 |
| H18 | -1.623 | 0.600 | -3.399 | 0.000 | 0.000 | 0.000 | 0.001 | 0.003 | 0.007 | 0.000 |
| H19 | 0.595 | -0.506 | -0.653 | 0.000 | 0.000 | 0.000 | -0.001 | -0.007 | 0.000 | 0.000 |
| H20 | 0.721 | 2.428 | -0.508 | 0.000 | 0.000 | 0.000 | 0.005 | 0.013 | -0.013 | 0.000 |
| H21 | 0.146 | 2.191 | 1.785 | 0.000 | 0.000 | 0.000 | 0.004 | 0.000 | -0.001 | 0.000 |
| H22 | -0.301 | -0.788 | 1.153 | 0.000 | 0.000 | 0.000 | 0.002 | 0.013 | 0.024 | 0.000 |
| H23 | 1.478 | 0.276 | 3.393 | 0.000 | 0.000 | 0.000 | -0.128 | -0.076 | 0.127 | 0.000 |
| H24 | 1.702 | -1.270 | 2.548 | 0.000 | 0.000 | 0.000 | 0.021 | 0.058 | -0.054 | 0.000 |
| H25 | -0.491 | -2.074 | 3.478 | 0.000 | 0.000 | 0.000 | -0.262 | -0.903 | -0.664 | 0.000 |
| H26 | -0.146 | -0.981 | 4.829 | 0.000 | 0.000 | 0.000 | -0.182 | -0.246 | -2.310 | 0.000 |
| H27 | -1.123 | 0.926 | 3.533 | 0.000 | 0.000 | 0.000 | 0.087 | -0.145 | 0.112 | 0.000 |
| H28 | -2.130 | -0.312 | 2.753 | 0.000 | 0.000 | 0.000 | -0.017 | 0.056 | -0.051 | 0.000 |

Sum of the work: 0.300 eV. Energy above the relaxed shape: 0.322 eV

NC[C@@H](C[SiH3])[C@H]1CO1:

| atom | x (Å) | y (Å) | z (Å) | dx (Å) | dy (Å) | dz (Å) | Fx (eV/Å) | Fy (eV/Å) | Fz (eV/Å) | work (eV) |
| --- | --- | --- | --- | --- | --- | --- | --- | --- | --- | --- |
| N1 | -1.757 | -1.222 | -0.312 | -0.016 | 0.037 | -0.083 | -1.646 | -1.346 | 2.973 | 0.135 |
| C2 | -0.569 | -1.076 | 0.587 | -0.007 | 0.031 | -0.031 | -1.101 | 0.001 | -0.295 | -0.008 |
| C3 | 0.337 | -0.057 | 0.002 | -0.029 | 0.006 | -0.012 | 3.059 | -0.014 | -0.806 | 0.040 |
| C4 | -0.275 | 1.307 | -0.103 | 0.008 | -0.013 | -0.031 | 1.467 | 0.151 | -0.748 | -0.016 |
| Si5 | -1.757 | 1.441 | -1.141 | 0.072 | -0.074 | -0.013 | -2.908 | 1.906 | 0.338 | 0.177 |
| C6 | 1.655 | -0.018 | 0.816 | 0.018 | -0.027 | 0.003 | -2.800 | -0.324 | 0.389 | 0.020 |
| C7 | 2.775 | -0.831 | 0.398 | -0.048 | -0.063 | -0.062 | 2.623 | 3.420 | 8.769 | 0.443 |
| O8 | 2.730 | 0.585 | 0.259 | -0.021 | -0.048 | 0.086 | 1.434 | 1.264 | -2.302 | 0.144 |
| H9 | -1.506 | -1.774 | -1.123 | 0.006 | -0.003 | -0.052 | -0.097 | -0.230 | 0.126 | 0.003 |
| H10 | -2.518 | -1.783 | 0.296 | -0.048 | -0.008 | 0.052 | 2.124 | 1.552 | -2.277 | 0.116 |
| H11 | -0.032 | -1.984 | 0.744 | -0.022 | 0.057 | -0.029 | 0.396 | -0.931 | -0.046 | 0.030 |
| H12 | -0.890 | -0.775 | 1.601 | 0.005 | -0.012 | 0.003 | -0.153 | 0.168 | -0.545 | 0.002 |
| H13 | 0.777 | -0.357 | -1.002 | 0.137 | 0.032 | -0.005 | -1.073 | -0.008 | 0.691 | 0.075 |
| H14 | 0.475 | 2.039 | -0.480 | 0.018 | 0.021 | -0.009 | -0.397 | -0.524 | 0.135 | 0.010 |
| H15 | -0.473 | 1.592 | 0.889 | 0.041 | -0.080 | -0.050 | -0.598 | 0.753 | 1.383 | 0.077 |
| H16 | -3.133 | 1.287 | -0.411 | -0.040 | 0.017 | 0.002 | 1.237 | 0.010 | -0.528 | 0.025 |
| H17 | -1.794 | 0.774 | -2.396 | -0.039 | 0.063 | -0.031 | 0.231 | -0.876 | -0.791 | 0.020 |
| H18 | -1.844 | 2.899 | -1.628 | 0.014 | -0.040 | -0.081 | 0.208 | -0.602 | 0.402 | 0.003 |
| H19 | 1.561 | 0.287 | 1.837 | 0.045 | -0.016 | -0.016 | -0.358 | -0.340 | 0.827 | 0.012 |
| H20 | 3.538 | -1.035 | 1.285 | -0.003 | 0.007 | 0.063 | -1.605 | -0.290 | -2.177 | 0.067 |
| H21 | 2.772 | -1.406 | -0.359 | -0.015 | 0.005 | 0.053 | -0.045 | -3.741 | -5.517 | 0.155 |

Sum of the work: 1.530 eV. Energy above the relaxed shape: 1.499 eV

N[C@@H]1N[C@H]1S:

| atom | x (Å) | y (Å) | z (Å) | dx (Å) | dy (Å) | dz (Å) | Fx (eV/Å) | Fy (eV/Å) | Fz (eV/Å) | work (eV) |
| --- | --- | --- | --- | --- | --- | --- | --- | --- | --- | --- |
| N1 | 0.648 | 0.907 | -1.196 | 0.003 | 0.014 | 0.022 | 0.536 | -0.947 | -0.680 | 0.013 |
| C2 | -0.388 | 0.264 | -0.441 | -0.021 | 0.020 | -0.002 | -0.081 | -0.173 | 0.070 | 0.001 |
| N3 | -0.691 | 0.852 | 0.869 | -0.007 | 0.003 | 0.014 | 0.301 | 0.279 | -0.043 | 0.001 |
| C4 | 0.059 | -0.410 | 0.796 | -0.016 | -0.007 | -0.016 | 0.685 | 0.110 | 0.104 | 0.007 |
| S5 | -0.797 | -1.794 | 1.510 | 0.015 | -0.020 | -0.021 | -0.207 | -0.327 | 0.087 | -0.001 |
| H6 | 1.120 | 0.213 | -1.811 | 0.013 | -0.019 | 0.017 | -0.473 | 0.728 | 0.686 | 0.004 |
| H7 | 0.271 | 1.609 | -1.811 | 0.036 | 0.001 | -0.006 | -0.168 | 0.186 | -0.088 | 0.003 |
| H8 | -1.269 | -0.152 | -0.940 | -0.032 | 0.018 | -0.004 | 0.288 | 0.208 | 0.088 | 0.003 |
| H9 | -0.021 | 1.620 | 1.021 | 0.009 | 0.012 | 0.007 | -0.373 | -0.535 | -0.030 | 0.005 |
| H10 | 1.127 | -0.368 | 1.034 | -0.004 | -0.017 | -0.002 | -0.426 | 0.053 | -0.224 | -0.001 |
| H11 | -0.059 | -2.796 | 0.980 | 0.005 | -0.061 | 0.004 | -0.082 | 0.418 | 0.029 | 0.013 |

Sum of the work: 0.048 eV. Energy above the relaxed shape: 0.048 eV